Computed bond lengths and angles (gas phase, atoms numbered as in the SMILES, hydrogens last):

C=C/C=C/C=C\C=C/[N+](=O)[O-]

bond,length (Å)
C1=C2,1.340
C2-C3,1.446
C3=C4,1.350
C4-C5,1.442
C5=C6,1.356
C6-C7,1.442
C7=C8,1.343
C8-N9,1.446
N9=O10,1.227
N9-O11,1.225
C1-H12,1.082
C1-H13,1.079
C2-H14,1.084
C3-H15,1.085
C4-H16,1.083
C5-H17,1.084
C6-H18,1.077
C7-H19,1.083
C8-H20,1.076

angle,value (degrees)
C1-C2-C3,123.3
C2-C3-C4,123.7
C3-C4-C5,122.2
C4-C5-C6,127.6
C5-C6-C7,123.2
C6-C7-C8,130.2
C7-C8-N9,125.8
C8-N9-O10,115.4
C8-N9-O11,120.0
O10-N9-O11,124.5

COC(=O)c1nncc(Oc2ccc(O)cc2)n1

bond,length (Å)
C1-O2,1.433
O2-C3,1.329
C3=O4,1.202
C3-C5,1.508
C5:N6,1.319
N6:N7,1.348
N7:C8,1.313
C8:C9,1.412
C9-O10,1.337
O10-C11,1.402
C11:C12,1.383
C12:C13,1.389
C13:C14,1.392
C14-O15,1.363
C14:C16,1.390
C16:C17,1.388
C9:N18,1.305
N18:C5,1.345
C17:C11,1.384
C1-H19,1.083
C1-H20,1.087
C1-H21,1.087
C8-H22,1.080
C12-H23,1.079
C13-H24,1.082
O15-H25,0.959
C16-H26,1.080
C17-H27,1.080

angle,value (degrees)
C1-O2-C3,114.0
O2-C3-O4,125.3
O2-C3-C5,112.0
O4-C3-C5,122.7
C3-C5-N6,117.3
C3-C5-N18,114.9
N6-C5-N18,127.7
C5-N6-N7,117.3
N6-N7-C8,118.7
N7-C8-C9,121.0
C8-C9-O10,116.8
C8-C9-N18,121.1
O10-C9-N18,122.0
C9-O10-C11,118.4

C=CCc1ccc(Oc2ccccc2)cc1

bond,length (Å)
C1=C2,1.332
C2-C3,1.506
C3-C4,1.502
C4:C5,1.394
C5:C6,1.390
C6:C7,1.390
C7-O8,1.377
O8-C9,1.375
C9:C10,1.391
C10:C11,1.391
C11:C12,1.391
C12:C13,1.391
C13:C14,1.389
C7:C15,1.388
C15:C16,1.390
C16:C4,1.394
C14:C9,1.389
C1-H17,1.080
C1-H18,1.081
C2-H19,1.085
C3-H20,1.093
C3-H21,1.093
C5-H22,1.083
C6-H23,1.081
C10-H24,1.081
C11-H25,1.081
C12-H26,1.080
C13-H27,1.081
C14-H28,1.080
C15-H29,1.080
C16-H30,1.083

angle,value (degrees)
C1-C2-C3,125.7
C2-C3-C4,114.3
C3-C4-C5,120.8
C3-C4-C16,120.9
C5-C4-C16,118.3
C4-C5-C6,121.4
C5-C6-C7,119.2
C6-C7-O8,122.1
C6-C7-C15,120.6
O8-C7-C15,117.3
C7-O8-C9,118.6
O8-C9-C10,122.4
O8-C9-C14,116.7
C10-C9-C14,120.8

OB(O)/C=C/C=N/B(O)O

bond,length (Å)
O1-B2,1.359
B2-O3,1.365
B2-C4,1.562
C4=C5,1.343
C5-C6,1.461
C6=N7,1.274
N7-B8,1.457
B8-O9,1.361
B8-O10,1.363
O1-H11,0.960
O3-H12,0.957
C4-H13,1.086
C5-H14,1.086
C6-H15,1.097
O9-H16,0.959
O10-H17,0.958

angle,value (degrees)
O1-B2-O3,118.3
O1-B2-C4,117.6
O3-B2-C4,124.1
B2-C4-C5,124.6
C4-C5-C6,122.8
C5-C6-N7,121.8
C6-N7-B8,120.1
N7-B8-O9,120.2
N7-B8-O10,120.3
O9-B8-O10,119.5

OB(O)/C=C/C=N\B(O)O

bond,length (Å)
O1-B2,1.359
B2-O3,1.367
B2-C4,1.560
C4=C5,1.343
C5-C6,1.467
C6=N7,1.268
N7-B8,1.442
B8-O9,1.369
B8-O10,1.361
O1-H11,0.959
O3-H12,0.957
C4-H13,1.088
C5-H14,1.085
C6-H15,1.093
O9-H16,0.957
O10-H17,0.959

angle,value (degrees)
O1-B2-O3,118.3
O1-B2-C4,118.7
O3-B2-C4,123.1
B2-C4-C5,122.6
C4-C5-C6,122.2
C5-C6-N7,126.1
C6-N7-B8,127.9
N7-B8-O9,121.1
N7-B8-O10,119.8
O9-B8-O10,119.0

OB(O)/C=C\C=N/B(O)O

bond,length (Å)
O1-B2,1.360
B2-O3,1.367
B2-C4,1.565
C4=C5,1.346
C5-C6,1.470
C6=N7,1.271
N7-B8,1.439
B8-O9,1.370
B8-O10,1.363
O1-H11,0.960
O3-H12,0.956
C4-H13,1.088
C5-H14,1.086
C6-H15,1.087
O9-H16,0.957
O10-H17,0.959

angle,value (degrees)
O1-B2-O3,117.3
O1-B2-C4,121.8
O3-B2-C4,120.9
B2-C4-C5,128.7
C4-C5-C6,125.6
C5-C6-N7,123.9
C6-N7-B8,128.9
N7-B8-O9,121.1
N7-B8-O10,120.0
O9-B8-O10,118.8